Calculated bond lengths and angles of N#Cc1csc(CNc2cnsc2)n1 (isolated molecules, atoms numbered as in the SMILES, hydrogens last)

bond: length (Å)
N1#C2: 1.157
C2-C3: 1.430
C3:C4: 1.366
C4:S5: 1.705
S5:C6: 1.732
C6-C7: 1.508
C7-N8: 1.442
N8-C9: 1.394
C9:C10: 1.424
C10:N11: 1.315
N11:S12: 1.641
S12:C13: 1.704
C6:N14: 1.299
N14:C3: 1.376
C13:C9: 1.374

angle: value (degrees)
N1-C2-C3: 178.5
C2-C3-C4: 124.0
C2-C3-N14: 120.0
C4-C3-N14: 116.0
C3-C4-S5: 109.5
C4-S5-C6: 89.5
S5-C6-C7: 121.6
S5-C6-N14: 114.9
C7-C6-N14: 123.5
C6-C7-N8: 115.0
C7-N8-C9: 118.2
N8-C9-C10: 123.1
N8-C9-C13: 127.1
C10-C9-C13: 109.8